Calculated effects of one substituent (isolated molecules, 298.15 K, from a machine-learned potential, ±0.02 eV)

**Bond dissociation enthalpy**

substituent: molecule; product; bond dissociation enthalpy (eV)
- cyclopropyl: CC(=O)CNS(=O)(=O)c1cccc(C2CC2)c1; CC(=O)C[NH] + O=[S](=O)c1cccc(C2CC2)c1; 3.235
- methyl: CC(=O)CNS(=O)(=O)c1cccc(C)c1; CC(=O)C[NH] + Cc1cccc([S](=O)=O)c1; 3.254
- isopropyl: CC(=O)CNS(=O)(=O)c1cccc(C(C)C)c1; CC(=O)C[NH] + CC(C)c1cccc([S](=O)=O)c1; 3.261
- bromo: CC(=O)CNS(=O)(=O)c1cccc(Br)c1; CC(=O)C[NH] + O=[S](=O)c1cccc(Br)c1; 3.268
- tert-butyl: CC(=O)CNS(=O)(=O)c1cccc(C(C)(C)C)c1; CC(=O)C[NH] + CC(C)(C)c1cccc([S](=O)=O)c1; 3.271
- chloro: CC(=O)CNS(=O)(=O)c1cccc(Cl)c1; CC(=O)C[NH] + O=[S](=O)c1cccc(Cl)c1; 3.291
- acetyl: CC(=O)CNS(=O)(=O)c1cccc(C(C)=O)c1; CC(=O)C[NH] + CC(=O)c1cccc([S](=O)=O)c1; 3.300
- methoxycarbonyl: COC(=O)c1cccc(S(=O)(=O)NCC(C)=O)c1; COC(=O)c1cccc([S](=O)=O)c1 + CC(=O)C[NH]; 3.303
- cyano: CC(=O)CNS(=O)(=O)c1cccc(C#N)c1; CC(=O)C[NH] + N#Cc1cccc([S](=O)=O)c1; 3.316
- trifluoromethyl: CC(=O)CNS(=O)(=O)c1cccc(C(F)(F)F)c1; CC(=O)C[NH] + O=[S](=O)c1cccc(C(F)(F)F)c1; 3.318
- nitro: CC(=O)CNS(=O)(=O)c1cccc([N+](=O)[O-])c1; CC(=O)C[NH] + O=[N+]([O-])c1cccc([S](=O)=O)c1; 3.338
- acetoxy: CC(=O)CNS(=O)(=O)c1cccc(OC(C)=O)c1; CC(=O)C[NH] + CC(=O)Oc1cccc([S](=O)=O)c1; 3.379

**Deprotonation enthalpy**

substituent: molecule; product; deprotonation enthalpy (eV)
- dihydroxyboryl: CS(=O)(=O)COCOCB(O)O; CS(=O)(=O)[CH-]OCOCB(O)O; 15.571
- fluoro: CS(=O)(=O)COCOCF; CS(=O)(=O)[CH-]OCOCF; 15.675
- vinyl: C=CCOCOCS(C)(=O)=O; C=CCOCO[CH-]S(C)(=O)=O; 15.819
- isopropyl: CC(C)COCOCS(C)(=O)=O; CC(C)COCO[CH-]S(C)(=O)=O; 15.850
- methoxy: COCOCOCS(C)(=O)=O; COCOCO[CH-]S(C)(=O)=O; 15.879
- H: COCOCS(C)(=O)=O; COCO[CH-]S(C)(=O)=O; 15.882
- cyclopropyl: CS(=O)(=O)COCOCC1CC1; CS(=O)(=O)[CH-]OCOCC1CC1; 15.907

- nitro: O=CN1CCC([N+](=O)[O-])CC1; O=CN1CC[C-]([N+](=O)[O-])CC1; 15.085
- formyl: O=CC1CCN(C=O)CC1; O=C[C-]1CCN(C=O)CC1; 15.332
- acetyl: CC(=O)C1CCN(C=O)CC1; CC(=O)[C-]1CCN(C=O)CC1; 15.508
- carboxy: O=CN1CCC(C(=O)O)CC1; O=CN1CC[C-](C(=O)O)CC1; 15.557
- methylsulfonyl: CS(=O)(=O)C1CCN(C=O)CC1; CS(=O)(=O)[C-]1CCN(C=O)CC1; 15.570
- methoxycarbonyl: COC(=O)C1CCN(C=O)CC1; COC(=O)[C-]1CCN(C=O)CC1; 15.679
- cyano: N#CC1CCN(C=O)CC1; N#C[C-]1CCN(C=O)CC1; 15.810
- carbamoyl: NC(=O)C1CCN(C=O)CC1; NC(=O)[C-]1CCN(C=O)CC1; 15.830